**Conformers, calculated (isolated molecules, atoms numbered as in the SMILES, hydrogens last, ±0.4 kJ/mol)**

C(=N/c1nnon1)/[C@H]1CC[C@@H](CSc2cccc3ccncc23)C1:

{"conformer": "1", "shape": "C1-N2-C3-N4 -133°; N2-C1-C8-C9 145°; C10-C11-C12-S13 177°; C11-C12-S13-C14 50°; C12-S13-C14-C15 -110°", "energy_above_the_lowest_kj_per_mol": 0.00}
{"conformer": "2", "shape": "C1-N2-C3-N4 128°; N2-C1-C8-C9 115°; C10-C11-C12-S13 -180°; C11-C12-S13-C14 59°; C12-S13-C14-C15 -109°", "energy_above_the_lowest_kj_per_mol": 4.03}
{"conformer": "3", "shape": "C1-N2-C3-N4 122°; N2-C1-C8-C9 143°; C10-C11-C12-S13 -154°; C11-C12-S13-C14 -53°; C12-S13-C14-C15 -81°", "energy_above_the_lowest_kj_per_mol": 4.95}
{"conformer": "4", "shape": "C1-N2-C3-N4 -138°; N2-C1-C8-C9 142°; C10-C11-C12-S13 -65°; C11-C12-S13-C14 -63°; C12-S13-C14-C15 -70°", "energy_above_the_lowest_kj_per_mol": 5.24}
{"conformer": "5", "shape": "C1-N2-C3-N4 138°; N2-C1-C8-C9 103°; C10-C11-C12-S13 -175°; C11-C12-S13-C14 71°; C12-S13-C14-C15 83°", "energy_above_the_lowest_kj_per_mol": 5.46}

C(=N\c1nnon1)/[C@H]1CC[C@H](CSc2cccc3ccncc23)C1:

{"conformer": "1", "shape": "C1-N2-C3-N4 -22°; N2-C1-C8-C9 -13°; C10-C11-C12-S13 176°; C11-C12-S13-C14 -59°; C12-S13-C14-C15 -72°", "energy_above_the_lowest_kj_per_mol": 0.00}
{"conformer": "2", "shape": "C1-N2-C3-N4 -23°; N2-C1-C8-C9 -14°; C10-C11-C12-S13 177°; C11-C12-S13-C14 -56°; C12-S13-C14-C15 -70°", "energy_above_the_lowest_kj_per_mol": 0.14}
{"conformer": "3", "shape": "C1-N2-C3-N4 6°; N2-C1-C8-C9 -117°; C10-C11-C12-S13 179°; C11-C12-S13-C14 -62°; C12-S13-C14-C15 103°", "energy_above_the_lowest_kj_per_mol": 6.41}
{"conformer": "4", "shape": "C1-N2-C3-N4 146°; N2-C1-C8-C9 -3°; C10-C11-C12-S13 65°; C11-C12-S13-C14 55°; C12-S13-C14-C15 -108°", "energy_above_the_lowest_kj_per_mol": 11.86}
{"conformer": "5", "shape": "C1-N2-C3-N4 -7°; N2-C1-C8-C9 -117°; C10-C11-C12-S13 156°; C11-C12-S13-C14 57°; C12-S13-C14-C15 -107°", "energy_above_the_lowest_kj_per_mol": 11.99}

C(=N\c1nnon1)/[C@H]1CC[C@@H](CSc2cccc3ccncc23)C1:

{"conformer": "1", "shape": "C1-N2-C3-N4 -4°; N2-C1-C8-C9 -107°; C10-C11-C12-S13 -173°; C11-C12-S13-C14 -85°; C12-S13-C14-C15 -58°", "energy_above_the_lowest_kj_per_mol": 0.00}
{"conformer": "2", "shape": "C1-N2-C3-N4 1°; N2-C1-C8-C9 -103°; C10-C11-C12-S13 -179°; C11-C12-S13-C14 57°; C12-S13-C14-C15 -109°", "energy_above_the_lowest_kj_per_mol": 0.89}
{"conformer": "3", "shape": "C1-N2-C3-N4 9°; N2-C1-C8-C9 126°; C10-C11-C12-S13 178°; C11-C12-S13-C14 54°; C12-S13-C14-C15 -111°", "energy_above_the_lowest_kj_per_mol": 2.45}
{"conformer": "4", "shape": "C1-N2-C3-N4 2°; N2-C1-C8-C9 126°; C10-C11-C12-S13 -59°; C11-C12-S13-C14 -53°; C12-S13-C14-C15 112°", "energy_above_the_lowest_kj_per_mol": 3.11}
{"conformer": "5", "shape": "C1-N2-C3-N4 -3°; N2-C1-C8-C9 -118°; C10-C11-C12-S13 179°; C11-C12-S13-C14 52°; C12-S13-C14-C15 -113°", "energy_above_the_lowest_kj_per_mol": 4.84}

NS(=O)(=O)[C@H](C=O)C(=O)c1n[nH]c(O)c1Br:

{"conformer": "1", "shape": "H17-N1-S2-O3 -173°; N1-S2-C5-C6 54°; S2-C5-C6-O7 -18°; S2-C5-C8-O9 72°; C5-C8-C10-N11 -7°; hydrogen bond N1-H···O7 2.22 Å", "energy_above_the_lowest_kj_per_mol": 0.00}
{"conformer": "2", "shape": "H17-N1-S2-O3 95°; N1-S2-C5-C6 58°; S2-C5-C6-O7 -134°; S2-C5-C8-O9 32°; C5-C8-C10-N11 6°", "energy_above_the_lowest_kj_per_mol": 1.90}
{"conformer": "3", "shape": "H17-N1-S2-O3 -174°; N1-S2-C5-C6 -164°; S2-C5-C6-O7 146°; S2-C5-C8-O9 -76°; C5-C8-C10-N11 0°", "energy_above_the_lowest_kj_per_mol": 10.98}
{"conformer": "4", "shape": "H17-N1-S2-O3 156°; N1-S2-C5-C6 171°; S2-C5-C6-O7 -128°; S2-C5-C8-O9 15°; C5-C8-C10-N11 11°", "energy_above_the_lowest_kj_per_mol": 11.74}

CC(=O)Nc1ccc(C(F)F)c(C(=O)O)n1:

{"conformer": "1", "shape": "C1-C2-N4-C5 177°; C2-N4-C5-C6 -1°; C7-C8-C9-F10 -97°; C8-C12-C13-O14 1°; C12-C13-O15-H24 0°; hydrogen bond O15-H···N16 1.94 Å", "energy_above_the_lowest_kj_per_mol": 0.00}
{"conformer": "2", "shape": "C1-C2-N4-C5 -178°; C2-N4-C5-C6 -1°; C7-C8-C9-F10 7°; C8-C12-C13-O14 21°; C12-C13-O15-H24 -180°", "energy_above_the_lowest_kj_per_mol": 10.97}
{"conformer": "3", "shape": "C1-C2-N4-C5 -178°; C2-N4-C5-C6 -2°; C7-C8-C9-F10 -3°; C8-C12-C13-O14 -141°; C12-C13-O15-H24 -178°", "energy_above_the_lowest_kj_per_mol": 17.84}
{"conformer": "4", "shape": "C1-C2-N4-C5 178°; C2-N4-C5-C6 177°; C7-C8-C9-F10 -26°; C8-C12-C13-O14 1°; C12-C13-O15-H24 0°; hydrogen bond O15-H···N16 1.91 Å", "energy_above_the_lowest_kj_per_mol": 20.71}
{"conformer": "5", "shape": "C1-C2-N4-C5 3°; C2-N4-C5-C6 -11°; C7-C8-C9-F10 -19°; C8-C12-C13-O14 -1°; C12-C13-O15-H24 0°; hydrogen bond O15-H···N16 1.95 Å", "energy_above_the_lowest_kj_per_mol": 21.03}

C=C(C)[P@H]CF:

{"conformer": "1", "shape": "C1-C2-P4-C5 -107°; C2-P4-C5-F6 -52°", "energy_above_the_lowest_kj_per_mol": 0.00}
{"conformer": "2", "shape": "C1-C2-P4-C5 114°; C2-P4-C5-F6 89°", "energy_above_the_lowest_kj_per_mol": 7.25}
{"conformer": "3", "shape": "C1-C2-P4-C5 -108°; C2-P4-C5-F6 -173°", "energy_above_the_lowest_kj_per_mol": 9.02}